**Calculated electron affinities of radicals (gas phase, 298.15 K, from a machine-learned potential, ±0.02 eV)**

radical: anion; electron affinity (eV)
NCO[CH]C(=O)O: NCO[CH-]C(=O)O; 1.632
O=C[C](CCO)CC1CC1: O=C[C-](CCO)CC1CC1; 2.160
[CH2]S(=O)(=O)c1cnc(B(O)O)s1: [CH2-]S(=O)(=O)c1cnc(B(O)O)s1; 2.759
[C]#CC=COCF: [C-]#CC=COCF; 3.147
CSc1cncc(C([NH])=O)c1: CSc1cncc(C([NH-])=O)c1; 3.340
CS(=O)(=O)c1cnc(B([O])O)s1: CS(=O)(=O)c1cnc(B([O-])O)s1; 3.976